Computed conformers (isolated molecules, atoms numbered as in the SMILES, hydrogens last, machine-learned potential, ±0.4 kJ/mol)

**COc1ccc(/C=C(\CCO)C2CC2)cc1**

| conformer | shape | relative energy (kJ/mol) |
| --- | --- | --- |
| 1 | C1-O2-C3-C4 -180°; C5-C6-C7-C8 -45°; C7-C8-C9-C10 119°; C8-C9-C10-O11 -63°; C9-C10-O11-H27 180° | 0.0 |
| 2 | C1-O2-C3-C4 -2°; C5-C6-C7-C8 132°; C7-C8-C9-C10 -103°; C8-C9-C10-O11 63°; C9-C10-O11-H27 -43° | 1.6 |
| 3 | C1-O2-C3-C4 1°; C5-C6-C7-C8 -49°; C7-C8-C9-C10 -108°; C8-C9-C10-O11 62°; C9-C10-O11-H27 -42° | 1.8 |
| 4 | C1-O2-C3-C4 -2°; C5-C6-C7-C8 127°; C7-C8-C9-C10 -67°; C8-C9-C10-O11 -54°; C9-C10-O11-H27 65° | 5.2 |
| 5 | C1-O2-C3-C4 1°; C5-C6-C7-C8 120°; C7-C8-C9-C10 -90°; C8-C9-C10-O11 -63°; C9-C10-O11-H27 -68° | 9.3 |

**COc1ccc(/C=C(/CF)C2CC2)cc1**

| conformer | shape | relative energy (kJ/mol) |
| --- | --- | --- |
| 1 | C1-O2-C3-C4 -180°; C5-C6-C7-C8 147°; C7-C8-C9-F10 -119°; C7-C8-C11-C12 -44° | 0.0 |
| 2 | C1-O2-C3-C4 180°; C5-C6-C7-C8 35°; C7-C8-C9-F10 119°; C7-C8-C11-C12 44° | 0.0 |
| 3 | C1-O2-C3-C4 180°; C5-C6-C7-C8 -36°; C7-C8-C9-F10 -3°; C7-C8-C11-C12 -43° | 0.5 |
| 4 | C1-O2-C3-C4 -179°; C5-C6-C7-C8 147°; C7-C8-C9-F10 -3°; C7-C8-C11-C12 -44° | 0.8 |
| 5 | C1-O2-C3-C4 1°; C5-C6-C7-C8 -153°; C7-C8-C9-F10 -110°; C7-C8-C11-C12 119° | 1.3 |

**COc1ccc(/C=C(\N)C2CC2)cc1**

| conformer | shape | relative energy (kJ/mol) |
| --- | --- | --- |
| 1 | C1-O2-C3-C4 -180°; C5-C6-C7-C8 -145°; C7-C8-N9-H21 150°; C7-C8-C10-C11 -31° | 0.0 |
| 2 | C1-O2-C3-C4 -178°; C5-C6-C7-C8 -35°; C7-C8-N9-H21 -22°; C7-C8-C10-C11 32° | 0.5 |
| 3 | C1-O2-C3-C4 0°; C5-C6-C7-C8 -34°; C7-C8-N9-H21 -157°; C7-C8-C10-C11 -100° | 1.5 |
| 4 | C1-O2-C3-C4 -180°; C5-C6-C7-C8 -34°; C7-C8-N9-H21 -28°; C7-C8-C10-C11 -30° | 1.8 |
| 5 | C1-O2-C3-C4 -179°; C5-C6-C7-C8 -49°; C7-C8-N9-H21 12°; C7-C8-C10-C11 -28° | 4.5 |